Calculated positions (Å), displacements from the relaxed shape (Å), forces (eV/Å, ±0.009) and work on the way back, half of force times distance (eV), distorted molecules. Atoms in the order of the SMILES, hydrogens last

N#CCOC(=S)CC(F)F:

N1: at (-1.39, -3.27, 2.42); moved by (0.00, 0.00, 0.00); force (-0.02, -0.03, 0.05); work (0.00)
C2: at (-1.00, -2.20, 2.20); moved by (0.00, 0.00, 0.00); force (0.22, 0.16, -0.52); work (0.00)
C3: at (-0.52, -0.84, 1.97); moved by (0.00, 0.00, 0.00); force (0.38, 0.55, -0.55); work (0.00)
O4: at (-0.01, -0.69, 0.59); moved by (0.04, 0.09, -0.04); force (-2.76, -5.76, 2.64); work (0.37)
C5: at (0.46, 0.39, 0.22); moved by (0.00, 0.00, 0.00); force (1.79, 4.08, -1.46); work (0.00)
S6: at (0.60, 1.72, 1.13); moved by (0.00, 0.00, 0.00); force (0.16, 0.71, 0.21); work (0.00)
C7: at (0.87, 0.29, -1.22); moved by (0.00, 0.00, 0.00); force (0.18, 0.27, -0.28); work (0.00)
C8: at (0.06, 1.24, -2.07); moved by (0.00, 0.00, 0.00); force (0.09, 0.01, 0.01); work (0.00)
F9: at (0.47, 1.14, -3.36); moved by (0.00, 0.00, 0.00); force (-0.01, 0.00, -0.02); work (0.00)
F10: at (-1.25, 0.87, -2.04); moved by (0.00, 0.00, 0.00); force (-0.05, -0.03, 0.00); work (0.00)
H11: at (-1.33, -0.12, 2.12); moved by (0.00, 0.00, 0.00); force (0.04, 0.00, -0.05); work (0.00)
H12: at (0.28, -0.59, 2.66); moved by (0.00, 0.00, 0.00); force (-0.01, 0.01, -0.04); work (0.00)
H13: at (1.92, 0.58, -1.31); moved by (0.00, 0.00, 0.00); force (0.00, 0.01, -0.02); work (0.00)
H14: at (0.73, -0.72, -1.59); moved by (0.00, 0.00, 0.00); force (-0.01, 0.00, 0.01); work (0.00)
H15: at (0.13, 2.28, -1.76); moved by (0.00, 0.00, 0.00); force (0.00, 0.01, 0.01); work (0.00)

Sum of the work: 0.37 eV. Energy above the relaxed shape: 0.33 eV

COc1ccc([C@H]2O[C@H]2CO)cc1:

C1: at (3.51, 1.59, -1.80); moved by (-0.01, 0.00, -0.02); force (0.72, -0.19, 1.40); work (0.02)
O2: at (2.58, 2.24, -0.94); moved by (0.00, 0.01, 0.01); force (0.18, -0.47, -0.63); work (0.01)
C3: at (1.43, 1.55, -0.72); moved by (0.00, -0.01, -0.03); force (-0.17, 1.02, 1.12); work (0.02)
C4: at (0.53, 2.21, 0.14); moved by (0.01, 0.00, 0.00); force (-0.60, -1.37, -0.49); work (0.00)
C5: at (-0.68, 1.60, 0.47); moved by (0.00, -0.01, 0.00); force (0.73, 0.08, -0.61); work (0.00)
C6: at (-1.05, 0.35, -0.01); moved by (-0.05, 0.01, 0.02); force (2.78, -0.51, -1.47); work (0.09)
C7: at (-2.30, -0.25, 0.37); moved by (0.00, 0.04, 0.03); force (0.20, -2.18, -0.41); work (0.05)
O8: at (-2.56, -1.60, -0.21); moved by (0.01, -0.01, -0.05); force (-0.09, 1.02, 1.11); work (0.03)
C9: at (-2.43, -1.45, 1.23); moved by (0.00, -0.02, -0.03); force (-0.59, 0.08, 0.03); work (0.00)
C10: at (-1.23, -2.15, 1.83); moved by (0.02, -0.01, -0.02); force (-1.75, -0.27, 1.41); work (0.03)
O11: at (-1.41, -3.56, 1.87); moved by (0.04, -0.02, 0.02); force (-0.41, -0.29, -1.61); work (0.02)
C12: at (-0.09, -0.30, -0.88); moved by (0.01, 0.00, -0.02); force (-1.11, 0.83, 1.14); work (0.02)
C13: at (1.13, 0.30, -1.21); moved by (0.01, 0.00, -0.01); force (-1.27, -0.11, 0.34); work (0.01)
H14: at (3.88, 0.66, -1.34); moved by (0.02, 0.02, 0.01); force (-0.35, 0.24, -0.27); work (0.00)
H15: at (3.10, 1.40, -2.77); moved by (-0.01, 0.00, 0.01); force (-0.37, -0.12, -0.74); work (0.00)
H16: at (4.37, 2.24, -1.87); moved by (0.01, -0.03, -0.01); force (-0.02, 0.28, -0.14); work (0.00)
H17: at (0.78, 3.16, 0.55); moved by (0.00, -0.03, 0.03); force (0.24, 0.60, 0.13); work (0.01)
H18: at (-1.38, 2.12, 1.07); moved by (0.00, -0.01, -0.04); force (-0.54, 0.62, 0.74); work (0.02)
H19: at (-3.13, 0.39, 0.32); moved by (0.02, 0.01, 0.02); force (-1.02, 0.53, 0.04); work (0.01)
H20: at (-3.39, -1.53, 1.80); moved by (-0.03, 0.02, 0.00); force (0.98, -0.21, -0.60); work (0.02)
H21: at (-0.35, -1.90, 1.31); moved by (-0.01, -0.04, 0.00); force (1.22, 0.48, -0.66); work (0.02)
H22: at (-1.16, -1.86, 2.90); moved by (-0.03, -0.02, 0.01); force (0.18, 0.03, -0.59); work (0.01)
H23: at (-1.60, -3.84, 0.94); moved by (0.00, -0.04, 0.00); force (0.30, 0.35, 1.38); work (0.01)
H24: at (-0.36, -1.28, -1.25); moved by (-0.02, -0.01, 0.01); force (0.11, -0.05, -0.14); work (0.00)
H25: at (1.77, -0.22, -1.87); moved by (-0.03, 0.00, -0.01); force (0.64, -0.40, -0.50); work (0.01)

Sum of the work: 0.39 eV. Energy above the relaxed shape: 0.36 eV